Calculated enthalpies of isomers (gas phase, 298.15 K)

C18H28O3S (±0.9 kcal/mol)

isomer,enthalpy above the lowest of these (kcal/mol)
O=C(O[C@]12OCC[C@@H]1CCCS2)[C@@H]1CC[C@H]2CCCC[C@@H]2C1,0.0
C[C@H]([C@H]1C[C@@H]2OCC[C@H]2O1)[C@]12CCSC[C@@H]1[C@H]1CCC[C@H]1O2,51.4

C12H17N3O2 (±0.3 kcal/mol)

isomer,enthalpy above the lowest of these (kcal/mol)
CC(=O)Nc1c[nH]c2c1CC[C@H](/C=N/O)CC2,0.0
CC(=O)Nc1c[nH]c2c1CC[C@H](/C=N\O)CC2,0.3

C10H18N2O2S (±0.2 kcal/mol)

isomer,enthalpy above the lowest of these (kcal/mol)
CO[C@H]1C[C@H]2CNCN(C(C)=O)[C@H]2CS1,0.0
CO[C@H]1C[C@@H]2CNCN(C(C)=O)[C@H]2CS1,3.1
CO[C@H]1C[C@H]2CNCN(C(C)=O)[C@@H]2CS1,4.8
CO[C@H]1C[C@@H]2CNCN(C(C)=O)[C@@H]2CS1,5.2

C8H17BN2O4 (±0.2 kcal/mol)

isomer,enthalpy above the lowest of these (kcal/mol)
CN[C@H]1C[C@H]2OCC[C@@H]2[C@H](O)N1B(O)O,0.0
CN[C@H]1C[C@@H]2OCC[C@H]2[C@H](O)N1B(O)O,0.7
CN[C@H]1C[C@H]2OCC[C@H]2[C@H](O)N1B(O)O,4.4
CN[C@H]1C[C@H]2OCC[C@@H]2[C@@H](O)N1B(O)O,5.3

C6H12BNO2 (±0.2 kcal/mol)

isomer,enthalpy above the lowest of these (kcal/mol)
C=CC/C(CB(O)O)=N\C,0.0
C=CC/C(CB(O)O)=N/C,3.4

C10H10F3NO2 (±0.3 kcal/mol)

isomer,enthalpy above the lowest of these (kcal/mol)
COc1ccc(/C=N/COC(F)(F)F)cc1,0.0
COc1ccc(/C=N\COC(F)(F)F)cc1,7.0